# Bond strengths (computed, gas phase, 298.15 K, from a machine-learned potential, ±0.5 kcal/mol)

## CN(C)C(N)CCCl

| bond | radicals formed | bond dissociation enthalpy (kcal/mol) |
| --- | --- | --- |
| C-N | [CH3] (methyl radical) + C[N]C(N)CCCl | 77.8 |
| C-N | C[N]C + N[CH]CCCl | 74.8 |
| C-N | CN(C)[CH]CCCl + [NH2] (amino radical) | 81.0 |
| C-C | CN(C)[CH]N + [CH2]CCl | 82.4 |
| C-C | [CH2]C(N)N(C)C + [CH2]Cl | 89.2 |
| C-Cl | [CH2]CC(N)N(C)C + [Cl] (chlorine atom) | 85.2 |
| C-H | [CH2]N(C)C(N)CCCl + [H] (hydrogen atom) | 93.1 |
| C-H | CN(C)[C](N)CCCl + [H] (hydrogen atom) | 92.5 |
| N-H | CN(C)C([NH])CCCl + [H] (hydrogen atom) | 100.7 |
| C-H | CN(C)C(N)[CH]CCl + [H] (hydrogen atom) | 98.5 |
| C-H | CN(C)C(N)C[CH]Cl + [H] (hydrogen atom) | 97.7 |

## CN(C)C(N)Cc1ccco1

| bond | radicals formed | bond dissociation enthalpy (kcal/mol) |
| --- | --- | --- |
| C-N | [CH3] (methyl radical) + C[N]C(N)Cc1ccco1 | 79.1 |
| C-N | C[N]C + N[CH]Cc1ccco1 | 75.3 |
| C-N | CN(C)[CH]Cc1ccco1 + [NH2] (amino radical) | 82.5 |
| C-C | CN(C)[CH]N + [CH2]c1ccco1 | 67.9 |
| C-C | [CH2]C(N)N(C)C + [c]1ccco1 | 113.0 |
| C-H | [CH2]N(C)C(N)Cc1ccco1 + [H] (hydrogen atom) | 91.2 |
| C-H | CN(C)[C](N)Cc1ccco1 + [H] (hydrogen atom) | 92.0 |
| N-H | CN(C)C([NH])Cc1ccco1 + [H] (hydrogen atom) | 102.9 |
| C-H | CN(C)C(N)[CH]c1ccco1 + [H] (hydrogen atom) | 86.1 |
| C-H | CN(C)C(N)Cc1[c]cco1 + [H] (hydrogen atom) | 120.1 |
| C-H | CN(C)C(N)Cc1c[c]co1 + [H] (hydrogen atom) | 119.8 |
| C-H | CN(C)C(N)Cc1cc[c]o1 + [H] (hydrogen atom) | 119.7 |

## CN(C)C(N)Cc1ccncc1

| bond | radicals formed | bond dissociation enthalpy (kcal/mol) |
| --- | --- | --- |
| C-N | [CH3] (methyl radical) + C[N]C(N)Cc1ccncc1 | 77.3 |
| C-N | C[N]C + N[CH]Cc1ccncc1 | 74.1 |
| C-N | CN(C)[CH]Cc1ccncc1 + [NH2] (amino radical) | 80.7 |
| C-C | CN(C)[CH]N + [CH2]c1ccncc1 | 71.0 |
| C-C | [CH2]C(N)N(C)C + [c]1ccncc1 | 102.6 |
| C-H | [CH2]N(C)C(N)Cc1ccncc1 + [H] (hydrogen atom) | 91.5 |
| C-H | CN(C)[C](N)Cc1ccncc1 + [H] (hydrogen atom) | 90.6 |
| N-H | CN(C)C([NH])Cc1ccncc1 + [H] (hydrogen atom) | 100.4 |
| C-H | CN(C)C(N)[CH]c1ccncc1 + [H] (hydrogen atom) | 89.1 |
| C-H | CN(C)C(N)Cc1[c]cncc1 + [H] (hydrogen atom) | 112.1 |
| C-H | CN(C)C(N)Cc1c[c]ncc1 + [H] (hydrogen atom) | 107.2 |

## CN(C)CC(N)C(N)=O

| bond | radicals formed | bond dissociation enthalpy (kcal/mol) |
| --- | --- | --- |
| C-N | [CH3] (methyl radical) + C[N]CC(N)C(N)=O | 78.2 |
| C-N | C[N]C + [CH2]C(N)C(N)=O | 81.8 |
| C-C | [CH2]N(C)C + N[CH]C(N)=O | 66.8 |
| C-N | CN(C)C[CH]C(N)=O + [NH2] (amino radical) | 82.9 |
| C-C | CN(C)C[CH]N + N[C]=O | 81.6 |
| C-N | CN(C)CC(N)[C]=O + [NH2] (amino radical) | 101.4 |
| C-H | [CH2]N(C)CC(N)C(N)=O + [H] (hydrogen atom) | 93.0 |
| C-H | CN(C)[CH]C(N)C(N)=O + [H] (hydrogen atom) | 95.3 |
| C-H | CN(C)C[C](N)C(N)=O + [H] (hydrogen atom) | 80.9 |
| N-H | CN(C)CC([NH])C(N)=O + [H] (hydrogen atom) | 100.6 |
| N-H | CN(C)CC(N)C([NH])=O + [H] (hydrogen atom) | 113.7 |